Relaxed molecules, computed positions (nm). Atoms in no particular order

atom x y z
H1 0.1823 0.0140 -0.0619
N2 0.2105 -0.1086 0.1808
H3 -0.0063 0.1567 -0.0259
N4 0.1023 -0.0406 0.1245
C5 -0.0242 -0.0328 0.1882
C6 -0.1127 0.1306 -0.2622
H7 -0.1898 0.0831 0.1142
C8 0.0935 -0.0328 -0.0209
O9 -0.0487 -0.0561 0.3029
H10 -0.1783 -0.0817 0.0529
H11 -0.1586 0.1119 -0.3582
H12 0.0827 -0.1322 -0.0646
H13 -0.0805 0.2317 -0.2411
O14 0.2881 -0.1579 0.1005
C15 -0.0332 0.0518 -0.0391
C16 -0.0960 0.0331 -0.1732
H17 -0.1293 -0.0676 -0.1967
C18 -0.1206 0.0075 0.0784
O19 0.2186 -0.1100 0.3013

SMILES: C=C[C@H]1CC(=O)N([N+](=O)[O-])C1

---

atom x y z
H1 -0.1187 0.3139 0.1313
H2 0.0993 0.0177 -0.3488
C3 -0.0075 0.1537 -0.2218
H4 -0.1409 -0.1017 0.1122
O5 -0.1597 0.3630 0.0603
O6 -0.1822 0.3805 -0.1713
C7 0.1230 -0.0323 -0.1416
H8 -0.0117 0.1359 0.1167
C9 -0.0871 -0.1528 0.1920
H10 -0.1483 -0.2368 0.2250
H11 -0.0205 -0.2562 -0.0547
C12 0.0322 -0.3015 0.0294
H13 -0.0768 -0.0838 0.2758
C14 -0.0398 0.1897 -0.0905
H15 -0.0258 -0.3877 0.0626
C16 0.0917 -0.0003 -0.0094
H17 0.0980 -0.2529 0.2263
H18 0.2396 -0.1252 0.0792
H19 0.1286 -0.3375 -0.0066
B20 -0.1298 0.3148 -0.0642
C21 0.0488 -0.2016 0.1432
C22 0.0738 0.0439 -0.2470
C23 0.1414 -0.0847 0.1048
H24 0.1551 -0.0213 0.1927
H25 -0.0458 0.2131 -0.3035
C26 0.0111 0.1113 0.0135
H27 0.1869 -0.1173 -0.1619
H28 -0.2347 0.4561 -0.1439

SMILES: CC(C)Cc1cccc(B(O)O)c1